**Computed conformers (isolated molecules, atoms numbered as in the SMILES, hydrogens last, ±0.4 kJ/mol)**

CC(C)[C@H]1CCC[C@@]2(S(=O)(=O)Nc3[nH]nnc3[N+](=O)[O-])NCS[C@@H]12

conformer,shape,ΔE (kJ/mol)
1,C1-C2-C4-C5 -179°; C7-C8-S9-O10 174°; C8-S9-N12-C13 -85°; S9-N12-C13-N14 -37°; N16-C17-N18-O19 0°; hydrogen bond N12-H···O20 2.11 Å; hydrogen bond N14-H···O11 2.14 Å,0.0
2,C1-C2-C4-C5 58°; C7-C8-S9-O10 -61°; C8-S9-N12-C13 91°; S9-N12-C13-N14 -39°; N16-C17-N18-O19 4°; hydrogen bond N12-H···O20 2.12 Å; hydrogen bond N14-H···N21 2.06 Å,1.2
3,C1-C2-C4-C5 -178°; C7-C8-S9-O10 162°; C8-S9-N12-C13 90°; S9-N12-C13-N14 23°; N16-C17-N18-O19 -6°; C2 on C4 equatorial; S9 on C8 axial; N21 on C8 equatorial; S23 on C24 axial; hydrogen bond N12-H···O20 2.11 Å; hydrogen bond N14-H···O11 2.11 Å; hydrogen bond N21-H···O10 2.18 Å,11.7
4,C1-C2-C4-C5 179°; C7-C8-S9-O10 -79°; C8-S9-N12-C13 -94°; S9-N12-C13-N14 -3°; N16-C17-N18-O19 1°; C2 on C4 equatorial; S9 on C8 axial; N21 on C8 equatorial; S23 on C24 axial; hydrogen bond N12-H···O20 2.07 Å; hydrogen bond N14-H···O11 2.13 Å,22.8

CCOc1c(N)ccc([C@H](N)O)c1C(=O)CCS(N)(=O)=O

conformer,shape,ΔE (kJ/mol)
1,C1-C2-O3-C4 -173°; C2-O3-C4-C5 -75°; C4-C5-N6-H27 -157°; C8-C9-C10-N11 -103°; C9-C10-N11-H32 -43°; hydrogen bond N11-H···O15 2.19 Å,0.0
2,C1-C2-O3-C4 177°; C2-O3-C4-C5 90°; C4-C5-N6-H27 27°; C8-C9-C10-N11 130°; C9-C10-N11-H32 179°,1.0
3,C1-C2-O3-C4 -179°; C2-O3-C4-C5 98°; C4-C5-N6-H27 -153°; C8-C9-C10-N11 -111°; C9-C10-N11-H32 -43°; hydrogen bond N11-H···O15 2.09 Å; hydrogen bond N19-H···O12 2.01 Å,3.1
4,C1-C2-O3-C4 -166°; C2-O3-C4-C5 93°; C4-C5-N6-H27 -15°; C8-C9-C10-N11 117°; C9-C10-N11-H32 174°,3.7
5,C1-C2-O3-C4 -178°; C2-O3-C4-C5 -92°; C4-C5-N6-H27 149°; C8-C9-C10-N11 109°; C9-C10-N11-H32 100°; hydrogen bond N11-H···O21 2.26 Å,8.2